Heats of reaction, calculated (isolated molecules, 298.15 K, ±0.8 kcal/mol)

reaction: type; ΔH (kcal/mol)
C#Cc1cccc(C(=O)CC(N)=O)c1 + C → C#Cc1cccc(C)c1 + NC(=O)CC=O: exchange of groups with methane; 10.2
C#Cc1cccc(C(=O)CC(N)=O)c1 + ClCl → C#Cc1ccc(Cl)c(C(=O)CC(N)=O)c1 + Cl: chlorination of the aromatic ring; -25.2